# Geometry (computed, gas phase, Å, at the energy minimum)

29
C11H15NO2
H 2.9488 -3.0012 -2.3662
H -0.4779 -1.4352 0.9886
C 1.7737 -2.0123 -0.8549
C 1.7651 -1.3921 -3.1578
C -2.4680 0.1508 2.0919
O -3.4229 0.8124 1.2873
N 0.8913 -0.4085 -2.9504
C -0.5147 0.9113 -1.5169
C 0.8508 1.7399 0.8740
C -1.1222 0.8630 2.1178
H 1.3927 1.6806 1.8174
H 2.1239 -2.6290 -0.0368
H -2.3494 -0.8904 1.7733
H -0.5364 0.4992 2.9662
H 0.4255 2.7387 0.7836
C 2.2359 -2.2207 -2.1446
H -2.8807 0.1338 3.0993
C 0.3079 -0.7128 0.7595
H 0.0119 1.8565 -1.6829
O -1.1482 0.9044 -0.2514
H 1.5673 1.5862 0.0678
C -0.2637 0.7004 0.8646
H -1.3104 1.9257 2.2831
C 0.8553 -0.9943 -0.6133
H 2.1047 -1.5209 -4.1772
C 0.4483 -0.2273 -1.7025
H 1.0940 -0.8444 1.5064
H -1.3053 0.8394 -2.2604
H -2.9976 0.9467 0.4344

Structure: C[C@]1(CCO)Cc2cccnc2CO1